Computed bond strengths (isolated molecules, 298.15 K, some bonds left out, ±0.5 kcal/mol)

COC(=O)C=NC(=O)C[SiH3]

bond,radicals formed,bond dissociation enthalpy (kcal/mol)
C-O,methoxy radical (C[O]) + O=[C]C=NC(=O)C[SiH3],92.8
C-C,CO[C]=O + [CH]=NC(=O)C[SiH3],90.3
C-N,COC(=O)C=[N] + O=[C]C[SiH3],76.5
C-C,COC(=O)C=N[C]=O + [CH2][SiH3],60.5
C-Si,[CH2]C(=O)N=CC(=O)OC + [SiH3],83.9
C-H,[CH2]OC(=O)C=NC(=O)C[SiH3] + hydrogen atom ([H]),100.0
C-H,COC(=O)[C]=NC(=O)C[SiH3] + hydrogen atom ([H]),101.0
C-H,COC(=O)C=NC(=O)[CH][SiH3] + hydrogen atom ([H]),96.4
Si-H,COC(=O)C=NC(=O)C[SiH2] + hydrogen atom ([H]),93.1

COC(=O)C=NC(C)=O

bond,radicals formed,bond dissociation enthalpy (kcal/mol)
C-O,methyl radical ([CH3]) + CC(=O)N=CC([O])=O,90.4
C-O,methoxy radical (C[O]) + CC(=O)N=C[C]=O,92.7
C-C,CO[C]=O + [CH]=NC(C)=O,89.7
C-N,COC(=O)C=[N] + acetyl radical (C[C]=O),76.2
C-C,COC(=O)C=N[C]=O + methyl radical ([CH3]),62.0
C-H,[CH2]OC(=O)C=NC(C)=O + hydrogen atom ([H]),100.4
C-H,COC(=O)[C]=NC(C)=O + hydrogen atom ([H]),98.5
C-H,[CH2]C(=O)N=CC(=O)OC + hydrogen atom ([H]),97.9